Effects of one substituent (computed, gas phase, 298.15 K, ±0.6 kcal/mol)

**Bond dissociation enthalpy**

substituent: molecule, product, bond dissociation enthalpy (kcal/mol)
- tert-butyl: CC(C)(C)CNS(=O)(=O)CC1CC1, CC(C)(C)C[N]S(=O)(=O)CC1CC1 + [H], 99.4
- hydroxymethyl: O=S(=O)(CC1CC1)NCCO, O=S(=O)(CC1CC1)[N]CCO + [H], 100.4
- vinyl: C=CCNS(=O)(=O)CC1CC1, C=CC[N]S(=O)(=O)CC1CC1 + [H], 100.8
- ethynyl: C#CCNS(=O)(=O)CC1CC1, C#CC[N]S(=O)(=O)CC1CC1 + [H], 101.0
- amino: NCNS(=O)(=O)CC1CC1, NC[N]S(=O)(=O)CC1CC1 + [H], 101.5
- benzyl: O=S(=O)(CC1CC1)NCCc1ccccc1, O=S(=O)(CC1CC1)[N]CCc1ccccc1 + [H], 101.8
- acetyl: CC(=O)CNS(=O)(=O)CC1CC1, CC(=O)C[N]S(=O)(=O)CC1CC1 + [H], 103.7
- hydroxy: O=S(=O)(CC1CC1)NCO, O=S(=O)(CC1CC1)[N]CO + [H], 104.8

**Deprotonation enthalpy**

substituent: molecule, product, deprotonation enthalpy (kcal/mol)
- nitro: O=C1CC([N+](=O)[O-])CN1C1CC1, O=C1C[C-]([N+](=O)[O-])CN1C1CC1, 344.7
- formyl: O=CC1CC(=O)N(C2CC2)C1, O=C[C-]1CC(=O)N(C2CC2)C1, 354.7
- acetyl: CC(=O)C1CC(=O)N(C2CC2)C1, CC(=O)[C-]1CC(=O)N(C2CC2)C1, 356.8
- carboxy: O=C(O)C1CC(=O)N(C2CC2)C1, O=C(O)[C-]1CC(=O)N(C2CC2)C1, 358.2
- methylsulfonyl: CS(=O)(=O)C1CC(=O)N(C2CC2)C1, CS(=O)(=O)[C-]1CC(=O)N(C2CC2)C1, 359.2
- methoxycarbonyl: COC(=O)C1CC(=O)N(C2CC2)C1, COC(=O)[C-]1CC(=O)N(C2CC2)C1, 361.0
- cyano: N#CC1CC(=O)N(C2CC2)C1, N#C[C-]1CC(=O)N(C2CC2)C1, 364.1
- carbamoyl: NC(=O)C1CC(=O)N(C2CC2)C1, NC(=O)[C-]1CC(=O)N(C2CC2)C1, 364.1

- hydroxy: N#CCC(O)C#N, N#C[CH-]C(O)C#N, 347.4
- 4-(trifluoromethyl)phenyl: N#CCC(C#N)c1ccc(C(F)(F)F)cc1, N#C[CH-]C(C#N)c1ccc(C(F)(F)F)cc1, 350.8
- amino: N#CCC(N)C#N, N#C[CH-]C(N)C#N, 355.6
- 2-furyl: N#CCC(C#N)c1ccco1, N#C[CH-]C(C#N)c1ccco1, 357.0
- isopropenyl: C=C(C)C(C#N)CC#N, C=C(C)C(C#N)[CH-]C#N, 357.9
- H: N#CCCC#N, N#C[CH-]CC#N, 360.1
- methyl: CC(C#N)CC#N, CC(C#N)[CH-]C#N, 360.3